## Conformers of NS(=O)(=O)c1ncnc2c1O[C@@H](C(=O)N[C@]13CCC[C@H]1C3)C2 (calculated, isolated molecules, atoms numbered as in the SMILES, hydrogens last, machine-learned potential, ±0.4 kJ/mol)

conformer: shape, ΔE (kJ/mol)
1: H23-N1-S2-O3 -176°; N1-S2-C5-N6 12°; O11-C12-C13-O14 173°; C12-C13-N15-C16 -179°; C13-N15-C16-C17 72°, 0.0
2: H23-N1-S2-O3 52°; N1-S2-C5-N6 14°; O11-C12-C13-O14 174°; C12-C13-N15-C16 178°; C13-N15-C16-C17 -71°; hydrogen bond N15-H···O4 2.29 Å, 3.7
3: H23-N1-S2-O3 -176°; N1-S2-C5-N6 14°; O11-C12-C13-O14 172°; C12-C13-N15-C16 180°; C13-N15-C16-C17 170°, 8.3
4: H23-N1-S2-O3 13°; N1-S2-C5-N6 23°; O11-C12-C13-O14 172°; C12-C13-N15-C16 -180°; C13-N15-C16-C17 72°, 9.6
5: H23-N1-S2-O3 132°; N1-S2-C5-N6 131°; O11-C12-C13-O14 176°; C12-C13-N15-C16 175°; C13-N15-C16-C17 -78°, 19.4